One bond to hydrogen stretched or pressed, calculated positions (Å) and forces (eV/Å, ±0.009). Atoms in the order of the SMILES, hydrogens last

molecule	bond	relaxed length (Å)	length (Å)	force on H, away from its neighbour (eV/Å)	energy above the relaxed shape (eV)
CC#CCC(=O)[C@H](O)c1ccc(N)cc1	C15–H28	1.082	1.406	-4.742	1.033
CS(=O)(=O)/C=C/CCCl	C6–H14	1.086	0.956	6.553	0.375
CC(C)[C@H](O)[C@H](O)Cc1ccc(F)cc1	C15–H32	1.082	1.299	-4.168	0.553
N#C[C@](N)(F)CB(O)O	N4–H11	1.010	0.888	8.108	0.431

CC#CCC(=O)[C@H](O)c1ccc(N)cc1

atom x y z Fx Fy Fz
C1 -3.794 -0.143 -2.381 0.040 -0.008 0.020
C2 -3.138 -0.094 -1.078 -0.052 -0.005 -0.032
C3 -2.597 -0.047 -0.001 -0.008 -0.006 0.041
C4 -1.944 -0.026 1.306 0.016 -0.005 -0.016
C5 -1.111 -1.268 1.569 -0.013 0.005 0.028
O6 -1.208 -1.886 2.606 0.006 0.010 -0.029
C7 -0.101 -1.709 0.513 -0.002 -0.062 0.029
O8 0.521 -2.892 0.939 -0.009 0.011 0.017
C9 0.895 -0.594 0.283 -0.363 -0.151 -0.251
C10 1.924 -0.377 1.197 0.061 0.132 -0.078
C11 2.820 0.666 1.021 0.013 -0.037 0.057
C12 2.707 1.522 -0.077 0.010 -0.036 0.059
N13 3.574 2.606 -0.223 -0.006 -0.008 -0.003
C14 1.677 1.306 -0.993 -0.265 0.010 -0.306
C15 0.784 0.256 -0.812 -2.869 -0.542 -2.698
H16 -4.357 0.770 -2.562 -0.012 0.018 -0.002
H17 -3.060 -0.253 -3.178 -0.002 -0.002 -0.002
H18 -4.482 -0.984 -2.434 -0.005 -0.007 -0.001
H19 -1.274 0.836 1.368 0.000 0.000 -0.008
H20 -2.674 0.052 2.109 -0.011 0.004 0.004
H21 -0.654 -1.883 -0.415 0.029 0.029 -0.002
H22 0.127 -3.102 1.797 0.007 0.004 -0.007
H23 2.032 -1.044 2.041 -0.016 -0.023 0.005
H24 3.616 0.821 1.738 -0.008 0.003 -0.010
H25 3.679 2.929 -1.170 -0.001 0.003 -0.008
H26 4.469 2.482 0.221 -0.016 -0.002 -0.008
H27 1.579 1.957 -1.852 0.018 -0.006 0.024
H28 -0.245 0.054 -1.748 3.456 0.669 3.178

CS(=O)(=O)/C=C/CCCl

atom x y z Fx Fy Fz
C1 1.928 -2.126 0.043 0.018 -0.016 -0.014
S2 1.226 -1.254 -1.322 -0.011 0.029 -0.002
O3 2.287 -0.927 -2.228 0.004 -0.006 0.004
O4 0.084 -1.990 -1.777 -0.020 0.017 0.010
C5 0.670 0.241 -0.591 0.107 0.099 0.039
C6 -0.631 0.490 -0.484 4.086 4.345 2.000
C7 -1.198 1.743 0.095 0.065 0.077 0.033
C8 -2.050 1.471 1.325 0.023 -0.011 -0.024
Cl9 -1.061 0.816 2.660 0.000 -0.004 0.008
H10 1.151 -2.323 0.775 -0.007 -0.005 0.005
H11 2.734 -1.533 0.466 0.004 0.004 0.006
H12 2.321 -3.055 -0.367 -0.009 0.012 0.007
H13 1.448 0.927 -0.282 0.013 -0.009 0.001
H14 -1.243 -0.177 -0.791 -4.234 -4.544 -2.089
H15 -0.405 2.446 0.347 -0.017 0.007 0.000
H16 -1.845 2.220 -0.646 -0.001 -0.002 0.002
H17 -2.824 0.738 1.119 -0.012 -0.003 0.009
H18 -2.506 2.384 1.694 -0.010 0.008 0.005

CC(C)[C@H](O)[C@H](O)Cc1ccc(F)cc1

atom x y z Fx Fy Fz
C1 0.719 3.749 -1.524 0.001 0.008 0.030
C2 0.168 2.360 -1.221 -0.029 0.012 0.008
C3 -1.350 2.350 -1.371 -0.002 0.009 -0.030
C4 0.598 1.924 0.172 0.005 0.023 0.018
O5 2.015 1.907 0.202 0.009 0.014 -0.035
C6 0.065 0.565 0.616 0.000 -0.020 -0.003
O7 0.651 0.359 1.899 -0.026 -0.021 0.003
C8 0.426 -0.569 -0.344 -0.001 0.033 0.009
C9 0.035 -1.911 0.210 0.256 0.136 -0.019
C10 -1.287 -2.357 0.130 -0.020 -0.054 0.027
C11 -1.673 -3.574 0.676 -0.010 0.003 0.004
C12 -0.714 -4.345 1.310 -0.071 -0.004 -0.025
F13 -1.078 -5.526 1.837 0.022 0.027 -0.007
C14 0.603 -3.944 1.414 0.256 0.059 0.039
C15 0.967 -2.719 0.860 3.537 1.076 0.228
H16 0.299 4.483 -0.831 0.002 -0.015 -0.016
H17 0.454 4.052 -2.536 -0.004 0.004 -0.005
H18 1.801 3.769 -1.425 0.002 0.002 -0.002
H19 0.604 1.658 -1.935 0.009 -0.014 -0.010
H20 -1.816 2.981 -0.612 0.005 -0.003 0.003
H21 -1.775 1.350 -1.283 0.002 0.000 0.002
H22 -1.633 2.743 -2.347 0.003 -0.005 0.023
H23 0.224 2.661 0.897 -0.001 -0.015 -0.018
H24 2.258 1.532 1.054 0.003 -0.015 0.029
H25 -1.023 0.621 0.720 -0.010 0.002 0.005
H26 0.442 -0.535 2.186 0.028 0.026 -0.011
H27 -0.085 -0.401 -1.293 -0.009 0.004 -0.010
H28 1.499 -0.532 -0.531 -0.012 -0.022 0.002
H29 -2.026 -1.745 -0.372 0.031 -0.008 0.007
H30 -2.691 -3.930 0.614 0.011 0.005 -0.002
H31 1.321 -4.578 1.911 -0.018 -0.006 0.002
H32 2.203 -2.328 0.937 -3.970 -1.245 -0.249

N#C[C@](N)(F)CB(O)O

atom x y z Fx Fy Fz
N1 -2.176 1.315 1.258 -0.023 0.012 -0.003
C2 -1.172 0.743 1.267 0.027 -0.022 0.009
C3 0.129 0.037 1.154 -0.004 0.012 -0.150
N4 -0.102 -1.357 1.160 3.603 2.516 -6.543
F5 0.870 0.457 2.269 -0.002 -0.035 0.007
C6 0.861 0.470 -0.100 -0.007 0.030 -0.012
B7 0.117 0.132 -1.464 0.023 -0.012 0.010
O8 0.848 -0.517 -2.409 0.012 0.011 0.028
O9 -1.162 0.477 -1.764 -0.020 0.008 0.005
H10 0.755 -1.865 0.997 -0.008 0.045 -0.120
H11 -0.483 -1.633 1.913 -3.603 -2.558 6.800
H12 1.043 1.543 -0.027 0.007 0.006 -0.001
H13 1.835 -0.021 -0.084 0.003 -0.005 -0.003
H14 0.341 -0.656 -3.212 -0.015 -0.005 -0.021
H15 -1.653 0.912 -1.064 0.008 -0.003 -0.009